Distorted molecules, computed positions (Å) and forces (eV/Å, ±0.009). Atoms in the order of the SMILES, hydrogens last

COc1ccc([C@@H]2N[C@@H]2c2ccc(F)cc2)cc1:

Energy above the relaxed shape: 1.039 eV

atom x y z Fx Fy Fz
C1 3.599 1.900 -2.354 0.447 0.229 -0.645
O2 3.044 2.315 -1.122 4.279 5.732 -4.674
C3 2.449 1.489 -0.492 -7.070 -9.506 7.660
C4 1.810 1.815 0.797 1.283 0.769 -1.859
C5 1.102 0.933 1.591 0.233 -0.128 -0.481
C6 0.931 -0.401 1.211 -0.071 -0.090 0.090
C7 0.145 -1.315 2.078 0.027 0.046 -0.022
N8 -0.274 -2.597 1.509 -0.002 -0.005 -0.021
C9 -1.304 -1.602 1.820 -0.018 -0.017 0.042
C10 -2.035 -0.980 0.688 -0.009 -0.007 -0.026
C11 -1.803 -1.357 -0.633 0.001 0.006 0.019
C12 -2.476 -0.733 -1.678 0.004 -0.011 -0.001
C13 -3.382 0.266 -1.379 0.018 -0.011 0.004
F14 -4.035 0.874 -2.385 -0.019 0.015 -0.027
C15 -3.645 0.661 -0.080 -0.009 0.004 0.024
C16 -2.962 0.028 0.951 0.003 0.000 0.018
C17 1.493 -0.826 0.017 0.156 0.576 0.036
C18 2.212 0.051 -0.797 1.007 2.414 -0.564
H19 4.339 1.111 -2.207 -0.091 0.044 0.114
H20 2.824 1.546 -3.036 -0.043 0.025 0.148
H21 4.082 2.774 -2.776 -0.001 -0.006 -0.003
H22 1.944 2.848 1.083 -0.143 0.106 0.305
H23 0.670 1.284 2.520 0.030 0.063 -0.022
H24 0.427 -1.311 3.125 -0.005 -0.011 0.015
H25 -0.260 -3.322 2.214 -0.006 -0.002 0.009
H26 -1.903 -1.773 2.708 0.001 0.001 -0.014
H27 -1.093 -2.146 -0.833 0.005 0.005 -0.004
H28 -2.307 -1.012 -2.707 -0.001 -0.001 0.002
H29 -4.366 1.442 0.109 0.004 0.004 -0.004
H30 -3.153 0.325 1.975 0.001 0.001 -0.012
H31 1.369 -1.858 -0.282 0.035 0.048 -0.049
H32 2.636 -0.314 -1.720 -0.047 -0.294 -0.060

C=C[C@@H]1O[C@@H]1S:

Energy above the relaxed shape: 2.191 eV

atom x y z Fx Fy Fz
C1 0.571 1.619 -0.390 0.096 0.022 -0.068
C2 0.148 0.507 -0.989 -0.390 0.982 -0.430
C3 -0.832 -0.423 -0.394 -0.456 2.803 -4.190
O4 -1.322 -0.116 0.918 -0.996 3.634 0.708
C5 -0.362 -1.003 0.732 -3.209 -10.630 3.584
S6 1.050 -1.395 1.571 1.388 1.050 0.027
H7 0.191 1.896 0.583 -0.037 0.052 -0.026
H8 1.287 2.272 -0.868 0.058 -0.045 0.050
H9 0.513 0.237 -1.974 0.005 -0.040 0.017
H10 -1.596 -0.785 -1.075 0.316 -0.546 0.226
H11 -1.067 -2.214 0.866 2.159 2.575 -0.337
H12 1.584 -0.315 0.987 1.066 0.145 0.440